**Geometry (calculated, gas phase, Å, at the energy minimum)**

C=C(C)/C=C(/C)c1cccs1, C10H12S:

Rotational constants (GHz): 1.570, 0.692, 0.563

23
C=C(C)/C=C(/C)c1cccs1
H -1.1584 -1.5488 -0.8314
H 2.3849 1.0237 1.8879
C 1.1632 -0.0346 0.4758
C 0.3549 -0.4673 -1.9119
H 2.3638 -0.2829 -1.1850
C 0.7958 -0.4352 -3.1806
H -1.5511 -1.1990 -2.5218
H 0.1285 -0.6225 -4.0100
H -0.8216 2.0090 0.1978
H 1.8297 -0.2154 -3.4099
C -2.1584 1.1693 1.7574
C -2.1386 0.0864 2.5888
C -0.1427 0.1898 1.1186
H 2.2792 -0.7000 2.1852
H 3.2809 -0.1070 0.8543
C 1.3339 -0.2435 -0.8437
C 2.3508 0.0506 1.3961
C -1.0816 -0.8040 -1.6231
S -0.7272 -0.8550 2.3613
H -2.8733 -0.2052 3.3198
C -1.0110 1.2298 0.9209
H -1.6466 0.0651 -1.2937
H -2.9551 1.8967 1.7470

C=C(C)/C=C(\C)c1cccs1, C10H12S:

Rotational constants (GHz): 2.199, 0.525, 0.441

23
C=C(C)/C=C(\C)c1cccs1
C -1.5119 0.4298 1.6870
H -1.4788 -0.5787 -1.8736
C -0.0639 -0.1572 -0.3084
H -0.7961 -0.6846 3.3761
H 4.5165 1.0259 -1.7405
H -2.8952 0.7693 0.1232
C 3.5215 0.6165 -1.6994
S 2.5192 0.9365 -0.3488
H -2.2255 0.3051 3.7132
H 0.9157 -1.1341 -2.8113
C -0.2917 0.4580 0.8696
C -1.0578 -1.0558 -0.9869
H 0.5262 1.0246 1.3077
C 1.2175 0.0022 -0.9994
C -2.7391 0.5966 1.1781
H -0.5726 -1.9760 -1.3111
C 1.5763 -0.5212 -2.2184
C 2.8934 -0.1707 -2.6191
H -0.6330 1.0542 3.5389
H -1.8735 -1.3078 -0.3167
H -3.6098 0.5897 1.8195
H 3.3501 -0.4875 -3.5437
C -1.2875 0.2655 3.1639

CN(CBr)[C@]1([C@H](Br)Oc2ccno2)[C@H](Cl)[C@H]1OC(F)(F)F, C10H10Br2ClF3N2O3:

Rotational constants (GHz): 0.251, 0.135, 0.115

31
CN(CBr)[C@]1([C@H](Br)Oc2ccno2)[C@H](Cl)[C@H]1OC(F)(F)F
Br -2.0502 -0.5058 0.9723
C -0.7531 2.7387 0.2950
F -2.6224 -0.8604 -3.4710
H -1.6620 2.3645 -0.1562
H 1.0335 2.3591 2.3066
C -1.9695 0.1903 -3.0214
N 1.4756 -3.7706 3.1403
H -0.2627 -1.4996 -0.4132
F -1.7458 1.0247 -4.0344
H 2.0174 1.2350 1.3672
H -0.2121 1.7648 -2.1885
Cl 2.6126 1.4955 -1.6411
C 1.3010 0.3813 -1.4017
H 1.5939 -0.6483 -1.5490
H -0.9407 3.3119 1.1945
O 1.5834 -2.4308 2.7276
C -0.2221 -0.6781 0.2990
C 0.6445 -2.2066 1.8148
H 0.2094 -5.2907 2.6007
C 0.2186 0.6127 -0.3437
Br -0.1838 4.2287 -1.0036
H -0.9503 -3.4237 0.9191
C 0.4822 -4.2600 2.4481
H 1.9047 2.9337 0.8657
C 1.3597 2.0948 1.3010
C -0.0674 0.7580 -1.8190
C -0.1061 -3.3108 1.5713
O 0.6691 -0.9557 1.3395
N 0.1979 1.7549 0.4926
F -2.7386 0.8378 -2.1458
O -0.8166 -0.2454 -2.4667

CN(CBr)[C@]1([C@H](Br)Oc2ccno2)[C@@H](Cl)[C@@H]1OC(F)(F)F, C10H10Br2ClF3N2O3:

Rotational constants (GHz): 0.250, 0.126, 0.111

31
CN(CBr)[C@]1([C@H](Br)Oc2ccno2)[C@@H](Cl)[C@@H]1OC(F)(F)F
O -3.1132 2.5804 -0.6034
H -0.1138 0.6524 -1.7503
O -1.2653 1.4050 -0.2288
H -1.6747 -0.3335 1.8173
Br 1.3647 2.2513 -0.5740
H -3.0637 4.1488 -3.3638
C 1.6371 0.1023 2.2200
C 0.2806 -0.2956 0.1581
Cl -1.3623 -1.7117 -1.6907
C 1.1525 -1.3263 -0.5122
H 2.3903 0.3936 1.4967
O 2.0880 -1.9730 0.3051
N 0.3498 -0.0391 1.5541
F 2.9919 -3.1536 -1.3497
F 3.3587 -3.6638 0.7123
F 1.4365 -4.0503 -0.1786
C -0.0522 0.9015 -0.6938
H 1.9371 -0.8319 2.6971
C -1.9161 2.2289 -1.0586
N -3.7050 3.4320 -1.5526
C -1.6434 2.7872 -2.2652
H -0.7591 0.2308 3.2623
H 1.5592 0.8847 2.9741
C 2.4582 -3.2002 -0.1271
H 1.5048 -1.1011 -1.5111
H -0.5436 -2.3241 0.4682
H -0.7535 2.7122 -2.8594
C -0.2937 -1.6230 -0.3143
C -2.8254 3.5334 -2.5126
C -0.7356 -0.3566 2.3530
Br -0.6887 -2.2608 3.1277

CN(CBr)[C@]1([C@H](Br)Oc2ccno2)[C@@H](OC(F)(F)F)[C@H]1Cl, C10H10Br2ClF3N2O3:

Rotational constants (GHz): 0.213, 0.145, 0.112

31
CN(CBr)[C@]1([C@H](Br)Oc2ccno2)[C@@H](OC(F)(F)F)[C@H]1Cl
Br -1.2455 2.6249 -0.1975
N 0.7016 0.8788 1.6948
C 1.9127 0.9455 -0.5559
H -0.6066 0.5778 -1.4390
H 0.2024 0.0969 3.5531
F 2.8779 -1.4544 -2.4172
H 2.2107 -1.0141 0.4376
H 1.5217 2.7594 1.4998
H 1.1580 2.2192 3.1817
O -3.4174 -1.2777 0.2030
N -4.5606 -1.4866 -0.5890
C 0.5209 -0.2636 2.5773
H 1.4516 -0.8244 2.7035
C -3.2136 0.0669 -1.5625
H -5.1821 -0.6771 -2.3677
C 1.5711 -0.4848 -0.2563
C -0.6460 0.7698 -0.3716
C 1.8451 -2.1048 -1.8901
C -2.6615 -0.3679 -0.4018
Br 3.4461 1.4493 2.5159
C 0.6983 0.6171 0.2885
Cl 1.7214 1.5871 -2.1619
O -1.5322 -0.1019 0.2649
C 1.4597 1.9250 2.1851
H 2.7757 1.3459 -0.0467
C -4.4134 -0.6896 -1.6134
O 0.9842 -1.2785 -1.2519
F 2.3433 -3.0264 -1.0640
F 1.1802 -2.7110 -2.8499
H -0.2506 -0.9123 2.1765
H -2.8529 0.8115 -2.2454

CO/C=C(\OC)C1CC1, C7H12O2:

Rotational constants (GHz): 2.433, 1.096, 0.806

21
CO/C=C(\OC)C1CC1
C -0.2930 0.3781 1.7193
C 2.2613 -1.0962 -0.3858
H 2.5307 -0.1139 -0.7762
C -1.2270 -0.5031 2.5090
H 1.9048 -1.7179 -1.2025
C -1.7343 0.7637 1.8822
H 0.7113 1.3431 -2.9306
H 3.1269 -1.5540 0.0839
H 0.1378 -0.0147 -3.9291
C -0.0386 0.5544 -3.0217
H -1.9494 1.6000 2.5288
O 1.2887 -0.9719 0.6437
H -1.0304 1.0107 -3.0677
H -1.1041 -0.5338 3.5803
H 0.4224 0.9363 2.3089
O 0.0476 -0.3534 -1.9399
H -1.5184 -1.4345 2.0479
H -2.3889 0.6665 1.0306
C 0.2438 -0.1211 0.4356
H -1.0963 0.9445 -0.7734
C -0.2949 0.2174 -0.7434